Computed electron affinities of radicals (gas phase, 298.15 K, from a machine-learned potential, ±0.02 eV)

radical,anion,electron affinity (eV)
[O]B(O)c1ncon1,[O-]B(O)c1ncon1,3.590
OB(O)C1=NN=C[N]1,OB(O)c1nnc[n-]1,3.721
[O]B(O)c1nncs1,[O-]B(O)c1nncs1,3.765
[O]B(O)c1nnc[nH]1,[O-]B(O)c1nnc[nH]1,3.771
[O]B(O)c1ncno1,[O-]B(O)c1ncno1,3.808
[O]B(O)c1nnns1,[O-]B(O)c1nnns1,4.013
[O]B(O)c1nnno1,[O-]B(O)c1nnno1,4.157